**Computed enthalpies of isomers (gas phase, 298.15 K)**

C17H17F2N3O2 (±0.04 eV)

isomer	enthalpy above the lowest of these (eV)
CC(C)(c1cncc(NN)c1C(=O)c1ccccc1)C(F)(F)C=O	0.000
C=C[C@](O)(c1cnncc1CO)c1cc(C(F)F)nc2c1CCC2	0.196
C#Cc1ccc(C[C@H](Cc2cc(CO)ncn2)C(F)F)c(NO)c1	1.278

C7H9NO4 (±0.01 eV)

isomer	enthalpy above the lowest of these (eV)
NC(=O)[C@H]1COC(=O)[C@@H]1[C@H]1CO1	0.000
NC(=O)[C@H]1COC(=O)[C@@H]1[C@@H]1CO1	0.021
NC(=O)[C@H]1COC(=O)[C@H]1[C@@H]1CO1	0.126
NC(=O)[C@H]1COC(=O)[C@H]1[C@H]1CO1	0.166

C4H2BrNOS (±0.016 eV)

isomer	enthalpy above the lowest of these (eV)
O=Cc1nc(Br)cs1	0.000
O=Cc1csc(Br)n1	0.023